Calculated conformers (isolated molecules, atoms numbered as in the SMILES, hydrogens last, from a machine-learned potential, ±0.1 kcal/mol):

**CP(C)C[C@](N)(O)C#N**

conformer	shape	energy above the lowest (kcal/mol)
1	C1-P2-C4-C5 -161°; P2-C4-C5-N6 177°; C4-C5-N6-H18 -62°; C4-C5-O7-H20 -48°	0.00
2	C1-P2-C4-C5 -94°; P2-C4-C5-N6 -61°; C4-C5-N6-H18 169°; C4-C5-O7-H20 79°	0.56
3	C1-P2-C4-C5 -96°; P2-C4-C5-N6 63°; C4-C5-N6-H18 61°; C4-C5-O7-H20 54°	0.56
4	C1-P2-C4-C5 -97°; P2-C4-C5-N6 -60°; C4-C5-N6-H18 67°; C4-C5-O7-H20 169°	1.43
5	C1-P2-C4-C5 -103°; P2-C4-C5-N6 64°; C4-C5-N6-H18 178°; C4-C5-O7-H20 52°	2.05

**CP(C)C[C@](O)(Br)C#N**

conformer	shape	energy above the lowest (kcal/mol)
1	C1-P2-C4-C5 -151°; P2-C4-C5-O6 52°; C4-C5-O6-H18 -46°	0.00
2	C1-P2-C4-C5 -168°; P2-C4-C5-O6 -60°; C4-C5-O6-H18 176°	0.82
3	C1-P2-C4-C5 -108°; P2-C4-C5-O6 180°; C4-C5-O6-H18 176°	1.57
4	C1-P2-C4-C5 -95°; P2-C4-C5-O6 -55°; C4-C5-O6-H18 41°	2.01
5	C1-P2-C4-C5 -32°; P2-C4-C5-O6 -53°; C4-C5-O6-H18 -178°	2.27

**CP(C)C[C@](O)(C#N)c1ccncc1**

conformer	shape	energy above the lowest (kcal/mol)
1	C1-P2-C4-C5 -160°; P2-C4-C5-O6 56°; C4-C5-O6-H23 -47°; C4-C5-C9-C10 -98°	0.00
2	C1-P2-C4-C5 -164°; P2-C4-C5-O6 -178°; C4-C5-O6-H23 -179°; C4-C5-C9-C10 98°	1.18
3	C1-P2-C4-C5 162°; P2-C4-C5-O6 175°; C4-C5-O6-H23 175°; C4-C5-C9-C10 -74°	1.72
4	C1-P2-C4-C5 -164°; P2-C4-C5-O6 -174°; C4-C5-O6-H23 -56°; C4-C5-C9-C10 -80°	2.08